Reaction thermochemistry, calculated (isolated molecules, 298.15 K, machine-learned potential, ±0.6 kcal/mol):

reaction	type	ΔH (kcal/mol)	ΔG (kcal/mol)
CS(=O)(=O)CC(=O)c1cccc(Cl)c1 + ClCl = CS(=O)(=O)CC(=O)c1ccc(Cl)c(Cl)c1 + Cl	chlorination of the aromatic ring	-27.1	-26.4
FC(F)CO[SiH2]S + C = CCO[SiH2]S + FCF	exchange of groups with methane	6.2	4.2
CC(N=O)P(C)C + ClCl = CP(C)C(CCl)N=O + Cl	chlorination of a saturated carbon	-26.4	-25.8